Calculated vibrations of C=C(C)C[C@@H](Br)N(C)C, C7H14BrN (gas phase, harmonic)

Vibrational wavenumbers, cm⁻¹: 63, 94, 102, 129, 159, 190, 196, 205, 229, 294, 374, 399, 410, 443, 466, 568, 626, 723, 808, 839, 915, 958, 988, 1021, 1054, 1073, 1078, 1119, 1136, 1177, 1183, 1198, 1290, 1311, 1334, 1383, 1413, 1432, 1443, 1453, 1476, 1484, 1491, 1495, 1504, 1505, 1513, 1528, 1705, 3000, 3003, 3029, 3056, 3091, 3092, 3107, 3112, 3129, 3133, 3140, 3142, 3154, 3228
Zero-point energy: 5.480 eV
Entropy at 298.15 K (vibrations below 60 cm^-1 counted as 60): 444.5 J/(mol K)
Rotational constants (GHz): 1.587, 0.668, 0.580